# Enthalpies of isomers, computed (isolated molecules, 298.15 K, ±0.3 kcal/mol)

## C4H8O4S

| isomer | relative enthalpy (kcal/mol) |
| --- | --- |
| COOCC(=O)OCS | 81.4 |
| CS(=O)(=O)O/C=C\CO | 37.4 |
| C[S@@](=O)[C@@H](O)C(=O)CO | 35.1 |
| C[S@@](=O)CC(O)(O)C=O | 32.1 |
| COC(=O)OC[S@@](C)=O | 30.4 |
| COC(=O)CS(C)(=O)=O | 16.4 |
| CSCOC(=O)OCO | 9.5 |
| O=C(O)C[C@@H](O)[C@H](O)S | 0.0 |

## C15H26F2N2

| isomer | relative enthalpy (kcal/mol) |
| --- | --- |
| CC[C@@H]1[C@@H](C)[C@@H](CN(C)C)C[C@H](C#N)C[C@@H]1C(F)F | 3.8 |
| CC[C@@H]1[C@@H](C)[C@@H](CN(C)C)C[C@@H](C#N)C[C@@H]1C(F)F | 0.9 |
| CC[C@@H]1[C@@H](C)[C@H](CN(C)C)C[C@H](C#N)C[C@@H]1C(F)F | 0.4 |
| CC[C@@H]1[C@@H](C)[C@@H](CN(C)C)C[C@@H](C#N)C[C@H]1C(F)F | 0.0 |